## Electron affinities of radicals, calculated (isolated molecules, 298.15 K, ±1.9 kJ/mol)

radical: anion | electron affinity (kJ/mol)
[NH]C(=O)CC(O)CF: [NH-]C(=O)CC(O)CF | 333.9
NC(=O)[CH]C(O)CF: NC(=O)[CH-]C(O)CF | 205.3
NC(=O)CC([O])CF: NC(=O)CC([O-])CF | 303.6